# Torsional profiles (calculated, gas phase, the rest relaxed at each angle, atoms numbered as in the SMILES, hydrogens last, ±0.4 kJ/mol)

## CCCc1ccccc1

| C1-C2-C3-C4 angle (degrees) | relative energy (kJ/mol) |
| --- | --- |
| 0 | 19.9 |
| 60 | 0.3 |
| 120 | 14.9 |
| 180 | 0.0 |
| 240 | 14.9 |
| 300 | 0.3 |

## C#Cc1ccnc(O)c1

| N6-C7-O8-H13 angle (degrees) | relative energy (kJ/mol) |
| --- | --- |
| 0 | 0.0 |
| 60 | 24.6 |
| 120 | 34.5 |
| 180 | 20.5 |
| 240 | 34.5 |
| 300 | 24.6 |